Heats of reaction, computed (gas phase, 298.15 K, ±3 kJ/mol)

| reaction | type | ΔH (kJ/mol) | Gibbs energy of reaction (kJ/mol) | log10 K |
| --- | --- | --- | --- | --- |
| CN(C)C=CCc1ccncc1 + methane, C → CC=CN(C)C + Cc1ccncc1 | exchange of groups with methane | 13 | 1 | -0.1 |